# Isomers of C3H4FNO2, computed (gas phase, 298.15 K, ±0.014 eV)

isomer                 relative enthalpy (eV)
N#CCC(O)(O)F           0.000
N=C(CF)C(=O)O          0.287
NC(=O)[C@@H]1O[C@H]1F  0.912
O=C(O)N1C[C@@H]1F      0.938